# Bond dissociation enthalpies (computed, isolated molecules, 298.15 K, from a machine-learned potential, ±0.02 eV)

## COc1nccc(S)n1

| bond | radicals formed | bond dissociation enthalpy (eV) |
| --- | --- | --- |
| C-O | methyl radical ([CH3]) + [O]c1nccc(S)n1 | 3.481 |
| C-S | COc1n[c]ccn1 + sulfanyl radical ([SH]) | 3.702 |
| S-H | COc1nccc([S])n1 + hydrogen atom ([H]) | 3.852 |
| C-H | [CH2]Oc1nccc(S)n1 + hydrogen atom ([H]) | 4.293 |
| C-H | COc1n[c]cc(S)n1 + hydrogen atom ([H]) | 4.661 |
| C-O | methoxy radical (C[O]) + Sc1ccn[c]n1 | 4.680 |
| C-H | COc1nc[c]c(S)n1 + hydrogen atom ([H]) | 5.044 |

## CSc1ccnc(N)n1

| bond | radicals formed | bond dissociation enthalpy (eV) |
| --- | --- | --- |
| C-S | methyl radical ([CH3]) + Nc1nccc([S])n1 | 3.320 |
| C-S | C[S] + Nc1n[c]ccn1 | 3.676 |
| C-H | [CH2]Sc1ccnc(N)n1 + hydrogen atom ([H]) | 4.117 |
| N-H | CSc1ccnc([NH])n1 + hydrogen atom ([H]) | 4.481 |
| C-H | CSc1c[c]nc(N)n1 + hydrogen atom ([H]) | 4.643 |
| C-N | CSc1ccn[c]n1 + amino radical ([NH2]) | 4.809 |
| C-H | CSc1[c]cnc(N)n1 + hydrogen atom ([H]) | 5.040 |

## CSc1nccc(O)n1

| bond | radicals formed | bond dissociation enthalpy (eV) |
| --- | --- | --- |
| C-S | methyl radical ([CH3]) + Oc1ccnc([S])n1 | 3.364 |
| C-S | C[S] + Oc1ccn[c]n1 | 3.775 |
| C-H | [CH2]Sc1nccc(O)n1 + hydrogen atom ([H]) | 4.130 |
| O-H | CSc1nccc([O])n1 + hydrogen atom ([H]) | 4.381 |
| C-H | CSc1n[c]cc(O)n1 + hydrogen atom ([H]) | 4.679 |
| C-O | CSc1n[c]ccn1 + hydroxyl radical ([OH]) | 5.043 |
| C-H | CSc1nc[c]c(O)n1 + hydrogen atom ([H]) | 5.064 |

## Cc1nccc(C#N)n1

| bond | radicals formed | bond dissociation enthalpy (eV) |
| --- | --- | --- |
| C-H | [CH2]c1nccc(C#N)n1 + hydrogen atom ([H]) | 4.018 |
| C-C | methyl radical ([CH3]) + N#Cc1ccn[c]n1 | 4.520 |
| C-H | Cc1n[c]cc(C#N)n1 + hydrogen atom ([H]) | 4.637 |
| C-H | Cc1nc[c]c(C#N)n1 + hydrogen atom ([H]) | 5.033 |
| C-C | Cc1n[c]ccn1 + [C]#N | 5.348 |

## Cc1nccc(O)n1

| bond | radicals formed | bond dissociation enthalpy (eV) |
| --- | --- | --- |
| C-H | [CH2]c1nccc(O)n1 + hydrogen atom ([H]) | 4.018 |
| C-C | methyl radical ([CH3]) + Oc1ccn[c]n1 | 4.466 |
| O-H | Cc1nccc([O])n1 + hydrogen atom ([H]) | 4.467 |
| C-H | Cc1n[c]cc(O)n1 + hydrogen atom ([H]) | 4.664 |
| C-O | Cc1n[c]ccn1 + hydroxyl radical ([OH]) | 5.020 |
| C-H | Cc1nc[c]c(O)n1 + hydrogen atom ([H]) | 5.042 |